Computed proton affinities (isolated molecules, 298.15 K, ±2 kJ/mol):

O=C(OC[N+](=O)[O-])c1cccc(Cl)c1:

{"ion_formed": "O=[N+]([O-])COC(=[OH+])c1cccc(Cl)c1", "atom": "O", "proton_affinity_kj_per_mol": 796.0}

N#CCC1C=C1[N+](=O)[O-]:

{"ion_formed": "[NH+]#CCC1C=C1[N+](=O)[O-]", "atom": "N", "proton_affinity_kj_per_mol": 788.2}

C=CC(c1cncn1CS(=O)(=O)NP(C)CCCO)S(=O)(=O)NC:

{"ion_formed": "C=CC(c1c[nH+]cn1CS(=O)(=O)NP(C)CCCO)S(=O)(=O)NC", "atom": "N", "proton_affinity_kj_per_mol": 975.2}
{"ion_formed": "C=CC(c1cncn1CS(=O)(=O)NP(C)CCC[OH2+])S(=O)(=O)NC", "atom": "O", "proton_affinity_kj_per_mol": 890.9}
{"ion_formed": "C=CC(c1cncn1CS(=O)(=[OH+])NP(C)CCCO)S(=O)(=O)NC", "atom": "O", "proton_affinity_kj_per_mol": 860.8}
{"ion_formed": "C=CC(c1cncn1CS(=O)(=O)NP(C)CCCO)S(=O)(=[OH+])NC", "atom": "O", "proton_affinity_kj_per_mol": 860.6}

NC(=O)CCl:

{"ion_formed": "NC(=[OH+])CCl", "atom": "O", "proton_affinity_kj_per_mol": 840.3}

C#CC1CCC(F)(C(=O)c2cnc(Cl)cn2)C1:

{"ion_formed": "C#CC1CCC(F)(C(=O)c2cnc(Cl)c[nH+]2)C1", "atom": "N", "proton_affinity_kj_per_mol": 877.9}
{"ion_formed": "C#CC1CCC(F)(C(=O)c2c[nH+]c(Cl)cn2)C1", "atom": "N", "proton_affinity_kj_per_mol": 850.6}
{"ion_formed": "C#CC1CCC(F)(C(=[OH+])c2cnc(Cl)cn2)C1", "atom": "O", "proton_affinity_kj_per_mol": 845.6}

C=CCC(C)=CB(O)O:

{"ion_formed": "C=CCC(C)=CB(O)[OH2+]", "atom": "O", "proton_affinity_kj_per_mol": 818.7}